Distorted molecules: computed positions (Å) and forces (eV/Å, ±0.009); atoms in the order of the SMILES, hydrogens last

CO[C@@](O)(Cc1ccccc1)OC(F)(F)F

Energy above the relaxed shape: 0.595 eV

atom	x (Å)	y (Å)	z (Å)	Fx (eV/Å)	Fy (eV/Å)	Fz (eV/Å)
C1	2.573	1.182	-1.144	-0.393	-1.874	-0.086
O2	1.306	1.300	-0.510	-0.910	0.044	-0.178
C3	0.285	0.541	-1.078	0.465	1.453	-0.483
O4	0.642	-0.740	-1.256	0.743	-0.364	-1.837
C5	-0.964	0.721	-0.274	1.205	2.813	3.035
C6	-0.845	-0.008	1.057	-1.030	-1.686	0.116
C7	-1.472	-1.318	1.195	1.273	2.804	-1.111
C8	-1.304	-2.030	2.352	-1.171	-0.961	-0.922
C9	-0.613	-1.515	3.393	1.477	0.342	1.997
C10	0.016	-0.272	3.301	-0.725	-0.086	-0.520
C11	-0.130	0.498	2.144	-0.318	-1.012	-0.096
O12	0.043	1.159	-2.406	0.455	0.686	1.626
C13	-0.490	0.489	-3.399	2.263	-1.829	-0.460
F14	0.451	-0.360	-3.941	-0.553	0.383	-0.027
F15	-0.843	1.307	-4.332	-0.501	1.083	-1.048
F16	-1.504	-0.270	-3.089	-1.247	-0.637	0.504
H17	2.918	0.117	-1.065	-0.094	1.036	-0.139
H18	3.224	1.834	-0.621	0.564	0.511	0.440
H19	2.497	1.461	-2.182	0.059	0.109	-0.359
H20	0.387	-1.261	-0.524	-0.501	-0.718	1.305
H21	-1.081	1.861	-0.043	0.211	-1.991	-0.644
H22	-1.797	0.396	-0.789	-1.598	-0.689	-1.186
H23	-2.022	-1.658	0.331	-0.173	-0.361	0.094
H24	-1.766	-2.995	2.427	-0.111	-0.311	0.126
H25	-0.502	-2.113	4.310	-0.048	0.409	-0.482
H26	0.565	0.119	4.127	0.280	0.145	0.416
H27	0.322	1.454	2.076	0.378	0.702	-0.081

CC(=O)Nc1nccc([N+](=O)[O-])n1

Energy above the relaxed shape: 0.507 eV

atom	x (Å)	y (Å)	z (Å)	Fx (eV/Å)	Fy (eV/Å)	Fz (eV/Å)
C1	-1.640	0.779	2.017	-0.853	0.543	-0.006
C2	-1.564	-0.700	2.051	0.078	-1.802	0.159
O3	-2.141	-1.420	2.859	0.599	1.030	-0.915
N4	-0.754	-1.382	1.082	-1.668	-0.181	2.155
C5	0.022	-0.960	0.087	1.132	2.088	-1.801
N6	0.625	-1.905	-0.583	1.860	-1.114	-2.046
C7	1.436	-1.541	-1.642	-1.945	0.640	1.890
C8	1.561	-0.203	-1.995	0.842	-1.411	-0.483
C9	0.907	0.689	-1.205	0.204	0.384	-0.187
N10	1.017	2.185	-1.459	2.479	-4.018	-3.302
O11	0.384	2.850	-0.765	-2.120	3.550	2.425
O12	1.739	2.471	-2.429	-0.561	0.425	0.901
N13	0.166	0.368	-0.219	-1.539	-0.632	2.137
H14	-2.330	1.093	2.821	0.603	-0.121	-0.342
H15	-0.658	1.231	2.077	0.093	0.048	0.241
H16	-2.042	1.129	1.058	0.072	-0.209	0.160
H17	-0.774	-2.397	1.208	0.037	0.611	-0.102
H18	1.903	-2.342	-2.176	0.206	-0.203	-0.138
H19	2.184	0.088	-2.792	0.481	0.375	-0.747